Distorted molecules: computed positions (Å) and forces (eV/Å, ±0.009); atoms in the order of the SMILES, hydrogens last

C=C[C@H](O/C=C/S(C)(=O)=O)c1ccc(OC)cc1:

Energy above the relaxed shape: 0.812 eV

34
positions, forces
C 3.566 -0.685 -1.536 2.520 0.333 -2.499
C 2.688 0.013 -2.241 -1.562 -0.434 0.532
C 1.244 0.166 -1.815 0.340 0.808 1.584
O 0.990 1.635 -1.949 -0.670 -1.468 -0.109
C -0.302 1.999 -1.917 -1.580 -2.318 0.788
C -1.430 1.193 -1.675 2.803 3.949 -0.883
S -2.961 1.954 -1.738 0.968 3.988 -1.799
C -3.489 2.032 -0.105 0.613 -1.265 1.664
O -2.786 3.367 -2.196 -0.228 -2.756 1.020
O -3.831 1.112 -2.473 -0.875 -0.835 -0.368
C 1.001 -0.286 -0.340 0.549 1.667 -2.741
C 1.407 0.508 0.690 0.643 1.117 1.085
C 1.225 0.136 1.997 -0.539 -1.465 0.875
C 0.630 -1.118 2.261 -0.578 -0.277 -0.338
O 0.451 -1.458 3.566 0.310 -0.005 0.196
C -0.150 -2.716 3.884 -0.936 1.140 -0.503
C 0.182 -1.918 1.189 0.412 0.645 1.706
C 0.386 -1.450 -0.079 -0.998 -2.369 -1.667
H 4.587 -0.810 -2.020 -1.291 0.120 0.896
H 3.418 -1.176 -0.624 -0.479 -0.402 1.159
H 2.879 0.421 -3.213 0.439 0.172 -0.241
H 0.556 -0.379 -2.469 0.103 0.227 -0.104
H -0.409 3.039 -2.085 -0.282 0.769 -0.105
H -1.441 0.185 -1.523 0.140 -2.433 0.424
H -2.810 2.626 0.503 0.044 0.119 -0.238
H -4.464 2.453 -0.085 -0.845 0.276 -0.067
H -3.488 1.000 0.317 -0.194 0.697 -0.370
H 1.892 1.448 0.525 0.144 0.385 -0.373
H 1.512 0.709 2.864 0.146 0.282 -0.176
H -0.169 -2.775 4.962 -0.070 0.089 0.134
H 0.406 -3.537 3.496 0.527 -0.613 -0.414
H -1.179 -2.731 3.470 0.480 -0.159 0.360
H -0.316 -2.841 1.378 -0.169 -0.441 -0.032
H 0.070 -2.086 -0.932 0.109 0.455 0.605

CC#CCC(=O)F:

Energy above the relaxed shape: 0.876 eV

12
positions, forces
C -0.163 -1.666 -1.842 3.213 -5.386 1.751
C 0.178 -0.766 -0.829 -0.206 1.956 0.801
C 0.369 0.126 -0.044 0.076 0.079 0.168
C 0.592 1.198 0.923 0.091 -0.071 0.056
C -0.608 1.432 1.803 0.010 -0.011 0.009
O -0.661 1.403 2.983 0.002 -0.001 -0.022
F -1.695 1.728 1.070 -0.015 0.002 -0.004
H 0.482 -2.744 -1.484 -1.595 2.585 -0.942
H 0.281 -1.558 -2.777 0.310 0.833 -1.645
H -1.115 -2.083 -1.836 -1.875 0.010 -0.184
H 0.798 2.134 0.400 -0.006 -0.016 -0.010
H 1.435 0.975 1.573 -0.004 0.020 0.021

O=C[C@H](/C=C\C1CC1)CCO:

Energy above the relaxed shape: 0.534 eV

25
positions, forces
O 0.013 2.834 -0.538 -0.506 0.801 0.250
C 0.539 1.934 -1.117 1.298 -1.857 1.402
C 1.292 0.747 -0.403 -0.942 0.758 -0.346
C 0.782 -0.565 -0.955 -0.098 -0.529 -0.248
C -0.506 -0.979 -1.018 1.506 1.023 0.828
C -1.673 -0.236 -0.509 -0.139 -1.731 -1.429
C -2.762 -1.007 0.138 -0.454 -2.006 0.072
C -2.955 -0.523 -1.292 -1.352 4.551 4.268
C 1.225 0.845 1.120 -0.390 1.140 -0.668
C 2.022 -0.198 1.794 -0.355 -1.116 1.288
O 3.357 -0.112 1.354 0.621 -0.118 0.264
H 0.562 1.830 -2.186 -0.161 0.176 -1.045
H 2.336 0.866 -0.673 0.194 -0.050 -0.279
H 1.542 -1.265 -1.323 -0.308 0.326 0.079
H -0.645 -1.961 -1.418 -0.448 -0.454 -0.191
H -1.533 0.736 -0.161 0.262 1.393 0.347
H -2.624 -2.113 0.202 0.068 1.051 0.145
H -3.308 -0.607 1.004 0.215 0.049 -0.804
H -3.656 0.366 -1.325 0.933 -1.256 -0.416
H -2.957 -1.157 -2.062 0.091 -2.322 -2.643
H 1.557 1.840 1.426 0.160 -0.053 -0.065
H 0.196 0.797 1.443 -0.400 -0.227 0.139
H 1.901 -0.079 2.901 0.425 0.041 -0.667
H 1.611 -1.193 1.568 0.062 0.139 -0.079
H 3.894 -0.753 1.838 -0.284 0.272 -0.206

CC(=O)NCCCN(C)C:

Energy above the relaxed shape: 1.502 eV

26
positions, forces
C 2.018 -0.300 -2.514 1.201 0.101 1.898
C 0.622 0.321 -2.528 1.993 -6.181 6.020
O 0.328 1.207 -3.186 -2.022 4.943 -4.011
N -0.205 -0.289 -1.546 -1.492 3.028 -4.383
C -1.524 0.339 -1.301 1.890 -3.292 2.197
C -1.416 1.082 0.017 -2.378 2.598 -0.877
C -1.365 0.300 1.299 3.818 -1.907 -2.104
N -0.020 -0.619 1.296 -1.076 3.231 -0.202
C -0.133 -1.436 2.455 -0.742 -1.668 -1.239
C 1.151 0.314 1.466 -0.901 0.284 -1.215
H 2.114 -1.284 -1.990 -0.473 0.722 -0.559
H 2.385 -0.382 -3.501 0.293 -0.193 -1.105
H 2.781 0.357 -1.971 -1.286 -0.478 -0.674
H 0.129 -0.814 -0.832 1.535 -1.897 2.346
H -1.684 0.907 -2.146 -0.757 1.592 -1.422
H -2.238 -0.505 -1.242 -0.042 0.617 -0.024
H -2.399 1.676 0.063 1.186 -0.445 0.189
H -0.634 1.864 -0.141 -0.422 -0.660 0.601
H -1.297 0.921 2.153 -0.270 0.602 1.018
H -2.126 -0.441 1.315 -0.937 -0.334 0.302
H -0.300 -0.904 3.344 0.067 0.909 1.531
H -1.035 -2.055 2.293 0.567 -0.155 0.283
H 0.755 -2.050 2.500 0.111 -0.365 0.404
H 2.052 -0.319 1.618 -0.418 0.689 -0.376
H 1.182 1.014 0.542 0.441 -1.430 1.459
H 1.011 0.983 2.336 0.109 -0.311 -0.060

NC(=O)[C@H](Br)Cc1ccc(F)cc1:

Energy above the relaxed shape: 10.604 eV

22
positions, forces
N -0.740 -2.619 0.830 -8.592 7.503 17.376
C -1.568 -1.352 0.874 -2.288 -1.784 6.537
O -2.232 -0.782 2.094 4.344 -3.529 -6.610
C -2.131 -0.759 -0.342 10.097 1.657 -1.205
Br -1.320 -1.735 -1.949 -0.477 -0.263 -0.004
C -1.547 0.684 -0.630 1.717 -1.872 15.093
C -0.068 1.003 -0.317 -0.762 -4.991 -0.259
C 0.399 0.706 1.159 3.898 2.655 -9.481
C 1.847 0.905 0.995 -2.966 -0.967 11.882
C 2.639 0.981 -0.009 5.702 1.893 -4.196
F 4.142 1.167 0.111 -3.721 -0.604 0.414
C 2.209 1.206 -1.281 -2.444 -3.096 -2.967
C 0.739 0.844 -1.512 4.143 3.194 5.366
H -0.432 -2.792 0.063 5.298 -3.541 -11.168
H -0.673 -2.964 1.986 0.405 0.920 -5.229
H -3.054 -0.853 -0.504 -7.269 -0.604 -0.761
H -1.768 0.959 -1.459 -3.409 3.808 -9.717
H -1.987 1.248 0.428 0.010 -0.822 -3.428
H -0.308 1.063 1.805 -0.960 0.230 2.574
H 2.357 0.975 2.150 -0.847 -0.269 -3.391
H 2.938 1.143 -2.135 -0.874 0.504 0.978
H 0.382 0.835 -2.476 -1.005 -0.021 -1.803

C=C[C@@H](C[C@@H](C=C)C(F)(F)F)OC(F)(F)F:

Energy above the relaxed shape: 1.412 eV

26
positions, forces
C 1.363 2.956 -1.032 -2.241 -2.951 1.463
C 1.231 2.142 0.077 2.957 3.325 -1.469
C 0.387 1.016 0.136 -5.487 -0.578 -1.427
C 1.041 -0.273 0.120 0.779 -3.178 5.151
C 0.089 -1.536 0.178 -0.145 1.725 1.730
C -0.494 -1.604 -1.151 -1.536 -1.696 -1.530
C -1.822 -1.586 -1.329 -0.890 0.304 -1.441
C 0.803 -2.761 0.603 3.498 -0.768 -0.858
F 1.841 -3.061 -0.273 -0.620 0.445 0.374
F 1.448 -2.637 1.806 -1.230 -0.088 -0.769
F 0.065 -3.845 0.595 -0.657 -0.113 0.616
O -0.427 1.036 1.393 -1.144 0.540 -0.249
C -1.637 1.717 1.336 1.794 -1.081 -3.515
F -1.456 2.948 0.812 -0.479 -0.535 0.552
F -2.565 1.092 0.468 1.423 0.787 1.374
F -2.137 1.760 2.497 -0.827 0.227 1.555
H 0.639 2.750 -1.856 0.859 0.499 0.565
H 2.071 3.722 -1.091 0.821 0.944 -0.132
H 1.925 2.235 0.929 -0.371 0.198 -0.448
H -0.426 1.015 -0.701 1.476 0.232 1.078
H 1.742 -0.457 -0.617 1.180 0.156 -1.812
H 1.644 -0.367 1.112 -0.684 0.455 -1.503
H -0.677 -1.499 1.021 0.561 0.715 -1.272
H 0.145 -1.854 -2.030 -0.342 0.492 0.932
H -2.570 -1.412 -0.549 0.621 -0.105 -0.024
H -2.276 -1.666 -2.353 0.686 0.048 1.062